Calculated vibrations (gas phase, harmonic):

**NC[C@H]1CCC=C1OC(F)(F)F, C7H10F3NO**

Vibrational wavenumbers, cm⁻¹: 28, 60, 105, 128, 146, 202, 241, 249, 259, 363, 377, 440, 482, 544, 613, 635, 683, 716, 754, 785, 832, 845, 880, 896, 923, 956, 993, 1015, 1054, 1095, 1131, 1171, 1189, 1207, 1215, 1244, 1258, 1287, 1298, 1316, 1330, 1344, 1372, 1399, 1427, 1483, 1506, 1515, 1658, 1712, 2996, 3048, 3049, 3069, 3077, 3087, 3125, 3232, 3502, 3591
Zero-point energy: 108.8 kcal/mol
Entropy at 298.15 K (vibrations below 60 cm^-1 counted as 60): 441.1 J/(mol K)
Rotational constants (GHz): 1.634, 0.624, 0.550

**NC[C@H]1CCC=C1c1ccc(Cl)cc1, C12H14ClN**

Vibrational wavenumbers, cm⁻¹: 35, 47, 92, 120, 126, 176, 224, 244, 257, 277, 316, 329, 414, 443, 462, 500, 528, 622, 642, 722, 726, 739, 779, 826, 836, 840, 856, 884, 903, 934, 965, 971, 982, 1004, 1016, 1033, 1052, 1100, 1121, 1124, 1131, 1164, 1190, 1201, 1235, 1267, 1274, 1303, 1309, 1327, 1333, 1340, 1368, 1373, 1422, 1434, 1480, 1500, 1515, 1531, 1608, 1641, 1653, 1676, 2983, 3036, 3040, 3061, 3069, 3080, 3117, 3183, 3190, 3194, 3211, 3213, 3500, 3588
Zero-point energy: 147.3 kcal/mol
Entropy at 298.15 K (vibrations below 60 cm^-1 counted as 60): 471.9 J/(mol K)
Rotational constants (GHz): 1.598, 0.279, 0.266

**Nc1ccc(C2=CCC[C@H]2[C@@H]2CO2)cc1, C13H15NO**

Vibrational wavenumbers, cm⁻¹: 48, 60, 81, 103, 124, 158, 218, 273, 278, 286, 295, 345, 376, 418, 441, 502, 507, 579, 600, 628, 651, 653, 739, 804, 826, 828, 836, 850, 856, 874, 898, 945, 949, 960, 973, 978, 1021, 1033, 1048, 1078, 1093, 1104, 1145, 1148, 1158, 1170, 1196, 1205, 1228, 1263, 1277, 1285, 1301, 1309, 1316, 1327, 1345, 1361, 1366, 1449, 1467, 1488, 1506, 1532, 1559, 1624, 1655, 1669, 1674, 3009, 3020, 3038, 3077, 3105, 3108, 3124, 3168, 3173, 3188, 3193, 3203, 3208, 3567, 3669
Zero-point energy: 159.0 kcal/mol
Entropy at 298.15 K (vibrations below 60 cm^-1 counted as 60): 479.1 J/(mol K)
Rotational constants (GHz): 1.050, 0.390, 0.298

**Nc1ccc([C@H]2C=CCC2)cc1, C11H13N**

Vibrational wavenumbers, cm⁻¹: 38, 73, 88, 189, 212, 259, 295, 358, 396, 406, 418, 537, 557, 592, 651, 654, 729, 747, 770, 815, 830, 838, 854, 862, 933, 937, 952, 960, 973, 1007, 1030, 1036, 1082, 1094, 1123, 1143, 1177, 1197, 1230, 1230, 1284, 1290, 1302, 1323, 1328, 1352, 1363, 1391, 1472, 1489, 1506, 1558, 1633, 1657, 1658, 1675, 3006, 3026, 3056, 3080, 3114, 3163, 3164, 3179, 3182, 3185, 3209, 3563, 3664
Zero-point energy: 134.6 kcal/mol
Entropy at 298.15 K (vibrations below 60 cm^-1 counted as 60): 421.6 J/(mol K)
Rotational constants (GHz): 2.934, 0.472, 0.450

**Nc1ccc([C@H]2CCC=C2OC(F)(F)F)cc1, C12H12F3NO**

Vibrational wavenumbers, cm⁻¹: 16, 22, 44, 88, 100, 139, 151, 192, 246, 264, 270, 316, 368, 394, 408, 416, 442, 478, 533, 549, 612, 632, 638, 649, 683, 685, 744, 757, 769, 821, 829, 834, 850, 872, 888, 927, 950, 970, 974, 998, 1034, 1052, 1070, 1094, 1145, 1172, 1189, 1200, 1213, 1228, 1243, 1258, 1282, 1288, 1306, 1307, 1325, 1334, 1353, 1368, 1394, 1474, 1491, 1512, 1558, 1634, 1657, 1675, 1710, 3032, 3054, 3067, 3084, 3124, 3165, 3166, 3181, 3183, 3233, 3566, 3668
Zero-point energy: 141.0 kcal/mol
Entropy at 298.15 K (vibrations below 60 cm^-1 counted as 60): 510.7 J/(mol K)
Rotational constants (GHz): 0.739, 0.288, 0.243

**O=C(O)C1=CCC[C@H]1C(=O)O, C7H8O4**

Vibrational wavenumbers, cm⁻¹: 63, 92, 98, 180, 204, 232, 298, 362, 410, 486, 519, 597, 604, 679, 692, 751, 765, 781, 831, 870, 907, 924, 950, 989, 1061, 1066, 1105, 1180, 1205, 1219, 1254, 1270, 1313, 1322, 1355, 1361, 1413, 1443, 1478, 1494, 1666, 1757, 1829, 3044, 3060, 3075, 3100, 3151, 3216, 3583, 3770
Zero-point energy: 93.0 kcal/mol
Entropy at 298.15 K (vibrations below 60 cm^-1 counted as 60): 406.9 J/(mol K)
Rotational constants (GHz): 1.533, 1.067, 0.702